Calculated electron affinities of radicals (gas phase, 298.15 K, from a machine-learned potential, ±0.02 eV)

{"radical": "CN(C)[CH]C(=O)N(C)C[Si](C)(C)C", "anion": "CN(C)[CH-]C(=O)N(C)C[Si](C)(C)C", "electron_affinity_ev": 1.099}
{"radical": "c1cc2c(s1)CCC[N]2", "anion": "c1cc2c(s1)CCC[N-]2", "electron_affinity_ev": 1.229}
{"radical": "C1CC2SCNC2C[N]1", "anion": "C1CC2SCNC2C[N-]1", "electron_affinity_ev": 1.272}
{"radical": "[NH]Cc1ccc(C(=O)O)nc1", "anion": "[NH-]Cc1ccc(C(=O)O)nc1", "electron_affinity_ev": 1.687}
{"radical": "CCCCC[O]", "anion": "CCCCC[O-]", "electron_affinity_ev": 1.826}
{"radical": "C#CC1CCC(=O)[C](Cc2ccccc2)C1", "anion": "C#CC1CCC(=O)[C-](Cc2ccccc2)C1", "electron_affinity_ev": 1.863}
{"radical": "C#CC1C[CH]C(=O)C(Cc2ccccc2)C1", "anion": "C#CC1C[CH-]C(=O)C(Cc2ccccc2)C1", "electron_affinity_ev": 2.050}
{"radical": "N#Cc1ccc(CC(=O)C(=O)[CH]O)cc1", "anion": "N#Cc1ccc(CC(=O)C(=O)[CH-]O)cc1", "electron_affinity_ev": 2.563}
{"radical": "[CH2]C(=O)OPCB(O)O", "anion": "[CH2-]C(=O)OPCB(O)O", "electron_affinity_ev": 2.608}
{"radical": "N#Cc1ccc(CC(=O)C(=O)C[O])cc1", "anion": "N#Cc1ccc(CC(=O)C(=O)C[O-])cc1", "electron_affinity_ev": 3.164}
{"radical": "N#Cc1ccc([CH]C(=O)C(=O)CO)cc1", "anion": "N#Cc1ccc([CH-]C(=O)C(=O)CO)cc1", "electron_affinity_ev": 3.295}
{"radical": "CC(=O)OPCB([O])O", "anion": "CC(=O)OPCB([O-])O", "electron_affinity_ev": 3.345}
{"radical": "[C]#CC1CCC(=O)C(Cc2ccccc2)C1", "anion": "[C-]#CC1CCC(=O)C(Cc2ccccc2)C1", "electron_affinity_ev": 3.373}
{"radical": "NCc1ccc(C([O])=O)nc1", "anion": "NCc1ccc(C(=O)[O-])nc1", "electron_affinity_ev": 3.558}